Reaction energies, calculated (isolated molecules, 298.15 K, from a machine-learned potential, ±0.8 kcal/mol)

reaction: reaction enthalpy (kcal/mol)
CC + CCc1ncccc1OC=O → CCc1ncccc1OC(C)=O + C: -10.7
CC(=O)O + CCc1ncccc1O → CCc1ncccc1OC(C)=O + O: 1.6
CCc1nccc(Cl)c1OC(C)=O + Cl → CCc1ncccc1OC(C)=O + ClCl: 28.6
CCc1nc(Cl)ccc1OC(C)=O + Cl → CCc1ncccc1OC(C)=O + ClCl: 30.5
Sc1cccnc1CCCl + Cl → CCc1ncccc1S + ClCl: 29.2
CCc1nc([N+](=O)[O-])ccc1S + O → CCc1ncccc1S + O[N+](=O)[O-]: 29.3
CCc1nc(Cl)ccc1S + Cl → CCc1ncccc1S + ClCl: 30.7
CC + Cc1ncccc1S → CCc1ncccc1S + C: -2.7
CC(Cl)c1ncccc1S(C)(=O)=O + Cl → CCc1ncccc1S(C)(=O)=O + ClCl: 29.4
CCc1nccc([N+](=O)[O-])c1S(C)(=O)=O + O → CCc1ncccc1S(C)(=O)=O + O[N+](=O)[O-]: 19.7
CCc1ncc([N+](=O)[O-])cc1S(C)(=O)=O + O → CCc1ncccc1S(C)(=O)=O + O[N+](=O)[O-]: 26.6
CC + Cc1ncccc1S(C)(=O)=O → CCc1ncccc1S(C)(=O)=O + C: -2.9
CN(C)c1cc([N+](=O)[O-])cnc1-c1ccccc1 + O → CN(C)c1cccnc1-c1ccccc1 + O[N+](=O)[O-]: 29.6
CN(C)c1cccnc1-c1cccc(Cl)c1 + Cl → CN(C)c1cccnc1-c1ccccc1 + ClCl: 29.9
CN(C)c1cccnc1-c1ccccc1Cl + Cl → CN(C)c1cccnc1-c1ccccc1 + ClCl: 28.1
CN(CCl)c1cccnc1-c1ccccc1 + Cl → CN(C)c1cccnc1-c1ccccc1 + ClCl: 33.7
CN(C)c1c([N+](=O)[O-])ccnc1C(=O)O + O → CN(C)c1cccnc1C(=O)O + O[N+](=O)[O-]: 21.8
CN(C)c1ccc(Cl)nc1C(=O)O + Cl → CN(C)c1cccnc1C(=O)O + ClCl: 29.6
CNC(=O)c1ncccc1N(C)C + O → CN(C)c1cccnc1C(=O)O + CN: 7.8
CN(CCl)c1cccnc1C(=O)O + Cl → CN(C)c1cccnc1C(=O)O + ClCl: 33.4
CN(CCl)c1cccnc1C(N)=O + Cl → CN(C)c1cccnc1C(N)=O + ClCl: 33.8
CN(C)c1c([N+](=O)[O-])ccnc1C(N)=O + O → CN(C)c1cccnc1C(N)=O + O[N+](=O)[O-]: 22.7
CN(C)c1cccnc1C(=O)O + N → CN(C)c1cccnc1C(N)=O + O: -2.0
CN(C)c1cc([N+](=O)[O-])cnc1C(N)=O + O → CN(C)c1cccnc1C(N)=O + O[N+](=O)[O-]: 28.7
CN(C)c1cccnc1C(O)O → CN(C)c1cccnc1C=O + O: 8.0
CN(C)c1cccnc1C(O)C#N → CN(C)c1cccnc1C=O + C#N: 14.8
COC(O)c1ncccc1N(C)C → CN(C)c1cccnc1C=O + CO: 13.1
CN=Cc1ncccc1N(C)C + O → CN(C)c1cccnc1C=O + CN: 4.3
CN(CCl)c1cccnc1CO + Cl → CN(C)c1cccnc1CO + ClCl: 33.3
CN(C)c1c(Cl)ccnc1CO + Cl → CN(C)c1cccnc1CO + ClCl: 26.8
CN(C)c1cc([N+](=O)[O-])cnc1CO + O → CN(C)c1cccnc1CO + O[N+](=O)[O-]: 28.8
CN(C)c1cc(Cl)cnc1CO + Cl → CN(C)c1cccnc1CO + ClCl: 28.6